# Bond lengths and angles (calculated, isolated molecules, atoms numbered as in the SMILES, hydrogens last)

## C#Cc1cc(CN)c(O)o1

bond	length (Å)
C1#C2	1.208
C2-C3	1.409
C3:C4	1.361
C4:C5	1.429
C5-C6	1.494
C6-N7	1.475
C5:C8	1.364
C8-O9	1.328
C8:O10	1.339
O10:C3	1.382

angle	value (degrees)
C1-C2-C3	179.2
C2-C3-C4	132.8
C2-C3-O10	117.5
C4-C3-O10	109.8
C3-C4-C5	107.0
C4-C5-C6	130.9
C4-C5-C8	104.8
C6-C5-C8	124.3
C5-C6-N7	108.9
C5-C8-O9	131.8
C5-C8-O10	112.4
O9-C8-O10	115.9
C8-O10-C3	106.1

## C#Cc1cc(Cc2ccccc2)c([N+](=O)[O-])o1

bond	length (Å)
C1#C2	1.206
C2-C3	1.412
C3:C4	1.366
C4:C5	1.425
C5-C6	1.501
C6-C7	1.505
C7:C8	1.393
C8:C9	1.391
C9:C10	1.390
C10:C11	1.391
C11:C12	1.390
C5:C13	1.366
C13-N14	1.425
N14=O15	1.220
N14-O16	1.229
C13:O17	1.345
O17:C3	1.362
C12:C7	1.394

angle	value (degrees)
C1-C2-C3	179.1
C2-C3-C4	132.1
C2-C3-O17	117.4
C4-C3-O17	110.5
C3-C4-C5	107.1
C4-C5-C6	127.4
C4-C5-C13	103.8
C6-C5-C13	128.7
C5-C6-C7	112.1
C6-C7-C8	120.8
C6-C7-C12	120.3
C8-C7-C12	118.9
C7-C8-C9	120.6
C8-C9-C10	120.1

## C#Cc1cc(NC(C)=O)c(CC)o1

bond	length (Å)
C1#C2	1.207
C2-C3	1.412
C3:C4	1.360
C4:C5	1.428
C5-N6	1.405
N6-C7	1.370
C7-C8	1.509
C7=O9	1.214
C5:C10	1.363
C10-C11	1.482
C11-C12	1.528
C10:O13	1.361
O13:C3	1.365

angle	value (degrees)
C1-C2-C3	179.2
C2-C3-C4	132.1
C2-C3-O13	117.8
C4-C3-O13	110.1
C3-C4-C5	105.8
C4-C5-N6	125.5
C4-C5-C10	107.3
N6-C5-C10	127.3
C5-N6-C7	124.1
N6-C7-C8	114.9
N6-C7-O9	122.9
C8-C7-O9	122.3
C5-C10-C11	134.1
C5-C10-O13	109.1

## C#Cc1cc(OC(C)=O)oc1C#C

bond	length (Å)
C1#C2	1.206
C2-C3	1.417
C3:C4	1.438
C4:C5	1.355
C5-O6	1.352
O6-C7	1.372
C7-C8	1.495
C7=O9	1.195
C5:O10	1.346
O10:C11	1.371
C11-C12	1.407
C12#C13	1.207
C11:C3	1.368

angle	value (degrees)
C1-C2-C3	179.4
C2-C3-C4	127.0
C2-C3-C11	126.2
C4-C3-C11	106.8
C3-C4-C5	104.6
C4-C5-O6	136.7
C4-C5-O10	112.6
O6-C5-O10	110.7
C5-O6-C7	119.5
O6-C7-C8	109.4
O6-C7-O9	123.5
C8-C7-O9	127.0
C5-O10-C11	106.3
O10-C11-C12	118.0

## C#Cc1cc(OC)c(C=O)o1

bond	length (Å)
C1#C2	1.206
C2-C3	1.414
C3:C4	1.363
C4:C5	1.420
C5-O6	1.333
O6-C7	1.431
C5:C8	1.385
C8-C9	1.452
C9=O10	1.214
C8:O11	1.381
O11:C3	1.348

angle	value (degrees)
C1-C2-C3	179.1
C2-C3-C4	131.3
C2-C3-O11	117.7
C4-C3-O11	111.0
C3-C4-C5	106.2
C4-C5-O6	120.4
C4-C5-C8	106.8
O6-C5-C8	132.8
C5-O6-C7	117.9
C5-C8-C9	139.1
C5-C8-O11	108.5
C9-C8-O11	112.3
C8-C9-O10	126.7
C8-O11-C3	107.5

## C#Cc1cc([N+](=O)[O-])oc1S

bond	length (Å)
C1#C2	1.207
C2-C3	1.415
C3:C4	1.431
C4:C5	1.352
C5-N6	1.427
N6=O7	1.225
N6-O8	1.220
C5:O9	1.354
O9:C10	1.351
C10-S11	1.731
C10:C3	1.374

angle	value (degrees)
C1-C2-C3	178.4
C2-C3-C4	128.7
C2-C3-C10	125.5
C4-C3-C10	105.8
C3-C4-C5	105.0
C4-C5-N6	130.6
C4-C5-O9	112.5
N6-C5-O9	116.9
C5-N6-O7	115.7
C5-N6-O8	117.9
O7-N6-O8	126.3
C5-O9-C10	105.7
O9-C10-S11	116.1
O9-C10-C3	111.0